Bonds broken and formed, calculated (isolated molecules, 298.15 K, bond dissociation enthalpies in kJ/mol, machine-learned potential, ±2 kJ/mol)

Cc1ccc(CO[SiH3])cc1 + hydrogen chloride, Cl → chloromethane, CCl + [SiH3]OCc1ccccc1: ΔH 42 kJ/mol
  broken: C-C in Cc1ccc(CO[SiH3])cc1 433, Cl-H in hydrogen chloride, Cl 431
  formed: C-Cl in chloromethane, CCl 350, C-H in [SiH3]OCc1ccccc1 472

ClC[SiH2]OCCc1ccccc1 + hydrogen chloride, Cl → chloromethylbenzene, ClCc1ccccc1 + CO[SiH2]CCl: ΔH 51 kJ/mol
  broken: C-C in ClC[SiH2]OCCc1ccccc1 325, Cl-H in hydrogen chloride, Cl 431
  formed: C-Cl in chloromethylbenzene, ClCc1ccccc1 300, C-H in CO[SiH2]CCl 405

Clc1ccc(CO[SiH2]c2ccccc2)cc1 + chlorine, ClCl → Clc1ccc(C(Cl)O[SiH2]c2ccccc2)cc1 + hydrogen chloride, Cl: ΔH -133 kJ/mol
  broken: C-H in Clc1ccc(CO[SiH2]c2ccccc2)cc1 355, Cl-Cl in chlorine, ClCl 242
  formed: C-Cl in Clc1ccc(C(Cl)O[SiH2]c2ccccc2)cc1 299, H-Cl in hydrogen chloride, Cl 431